# Reaction energies, computed (isolated molecules, 298.15 K, from a machine-learned potential, ±0.03 eV)

| reaction | heat of reaction (eV) | Gibbs energy of reaction (eV) | log10 K |
| --- | --- | --- | --- |
| C1=CC2CCC1C2 + chlorine, ClCl → ClC1CC2C=CC1C2 + hydrogen chloride, Cl | -1.362 | -1.339 | 22.6 |
| C=CC1=CC2CCC1C2 + water, O → OCCC1=CC2CCC1C2 | -0.245 | 0.230 | -3.9 |
| C=CCC1=CC2CCC1C2 + hydrogen chloride, Cl → CC(Cl)CC1=CC2CCC1C2 | -0.789 | -0.300 | 5.1 |